**Conformers of CN(C)[C@]12C[C@@]3(B(O)OCO)CCC[C@H]3C[C@H]1CCN2 (calculated, isolated molecules, atoms numbered as in the SMILES, hydrogens last, ±0.4 kJ/mol)**

conformer,shape,energy above the lowest (kJ/mol)
1,C1-N2-C4-C5 -66°; C5-C6-B7-O8 -29°; C6-B7-O8-H29 2°; C6-B7-O9-C10 172°; B7-O9-C10-O11 64°; hydrogen bond O8-H···N2 1.66 Å; hydrogen bond O11-H···O8 2.10 Å,0.0
2,C1-N2-C4-C5 169°; C5-C6-B7-O8 64°; C6-B7-O8-H29 -168°; C6-B7-O9-C10 -174°; B7-O9-C10-O11 -56°; hydrogen bond O8-H···O11 2.10 Å,34.7
3,C1-N2-C4-C5 -57°; C5-C6-B7-O8 -146°; C6-B7-O8-H29 173°; C6-B7-O9-C10 166°; B7-O9-C10-O11 58°; hydrogen bond O8-H···O11 2.05 Å,54.5
4,C1-N2-C4-C5 58°; C5-C6-B7-O8 -138°; C6-B7-O8-H29 6°; C6-B7-O9-C10 179°; B7-O9-C10-O11 157°,57.0
5,C1-N2-C4-C5 46°; C5-C6-B7-O8 -135°; C6-B7-O8-H29 4°; C6-B7-O9-C10 170°; B7-O9-C10-O11 -90°,65.5